Calculated conformers (gas phase, atoms numbered as in the SMILES, hydrogens last, machine-learned potential, ±0.1 kcal/mol)

O=[N+]([O-])c1cccc(OCS)c1:

conformer	shape	relative energy (kcal/mol)
1	O1-N2-C4-C5 -2°; C7-C8-O9-C10 178°; C8-O9-C10-S11 -73°; O9-C10-S11-H18 -72°	0.00
2	O1-N2-C4-C5 4°; C7-C8-O9-C10 172°; C8-O9-C10-S11 -76°; O9-C10-S11-H18 84°	0.19
3	O1-N2-C4-C5 -180°; C7-C8-O9-C10 0°; C8-O9-C10-S11 -74°; O9-C10-S11-H18 -72°	0.46
4	O1-N2-C4-C5 0°; C7-C8-O9-C10 -11°; C8-O9-C10-S11 -76°; O9-C10-S11-H18 79°	1.09
5	O1-N2-C4-C5 0°; C7-C8-O9-C10 178°; C8-O9-C10-S11 179°; O9-C10-S11-H18 73°	1.20

OCCOc1cccc(-c2ccccc2)c1:

conformer	shape	relative energy (kcal/mol)
1	H17-O1-C2-C3 55°; O1-C2-C3-O4 -62°; C2-C3-O4-C5 176°; C3-O4-C5-C6 -177°; C8-C9-C10-C11 -38°	0.00
2	H17-O1-C2-C3 -54°; O1-C2-C3-O4 62°; C2-C3-O4-C5 -178°; C3-O4-C5-C6 179°; C8-C9-C10-C11 -39°	0.05
3	H17-O1-C2-C3 55°; O1-C2-C3-O4 -63°; C2-C3-O4-C5 176°; C3-O4-C5-C6 2°; C8-C9-C10-C11 -38°	0.08
4	H17-O1-C2-C3 54°; O1-C2-C3-O4 -62°; C2-C3-O4-C5 177°; C3-O4-C5-C6 3°; C8-C9-C10-C11 -141°	0.10

OCOc1cccc(Br)c1:

conformer	shape	relative energy (kcal/mol)
1	H11-O1-C2-O3 64°; O1-C2-O3-C4 74°; C2-O3-C4-C5 169°	0.00
2	H11-O1-C2-O3 -64°; O1-C2-O3-C4 -74°; C2-O3-C4-C5 11°	0.02
3	H11-O1-C2-O3 72°; O1-C2-O3-C4 -74°; C2-O3-C4-C5 174°	1.63
4	H11-O1-C2-O3 70°; O1-C2-O3-C4 -74°; C2-O3-C4-C5 -6°	1.82
5	H11-O1-C2-O3 64°; O1-C2-O3-C4 180°; C2-O3-C4-C5 178°	2.17

OCOc1cccc(C2CC2)c1:

conformer	shape	relative energy (kcal/mol)
1	H13-O1-C2-O3 -62°; O1-C2-O3-C4 -75°; C2-O3-C4-C5 -168°; C7-C8-C9-C10 -143°	0.00
2	H13-O1-C2-O3 63°; O1-C2-O3-C4 76°; C2-O3-C4-C5 167°; C7-C8-C9-C10 34°	0.23
3	H13-O1-C2-O3 -62°; O1-C2-O3-C4 -75°; C2-O3-C4-C5 -168°; C7-C8-C9-C10 -127°	1.12
4	H13-O1-C2-O3 -63°; O1-C2-O3-C4 -75°; C2-O3-C4-C5 12°; C7-C8-C9-C10 -126°	1.22
5	H13-O1-C2-O3 68°; O1-C2-O3-C4 -74°; C2-O3-C4-C5 -5°; C7-C8-C9-C10 143°	1.45

OCOc1cccc(CO)c1:

conformer	shape	relative energy (kcal/mol)
1	H12-O1-C2-O3 -63°; O1-C2-O3-C4 -75°; C2-O3-C4-C5 -168°; C7-C8-C9-O10 -37°; C8-C9-O10-H20 -56°	0.00
2	H12-O1-C2-O3 -64°; O1-C2-O3-C4 -76°; C2-O3-C4-C5 14°; C7-C8-C9-O10 46°; C8-C9-O10-H20 54°	0.01
3	H12-O1-C2-O3 -62°; O1-C2-O3-C4 -74°; C2-O3-C4-C5 11°; C7-C8-C9-O10 -176°; C8-C9-O10-H20 -177°	0.95
4	H12-O1-C2-O3 -62°; O1-C2-O3-C4 -75°; C2-O3-C4-C5 -168°; C7-C8-C9-O10 -19°; C8-C9-O10-H20 173°	1.02
5	H12-O1-C2-O3 -63°; O1-C2-O3-C4 -75°; C2-O3-C4-C5 13°; C7-C8-C9-O10 -31°; C8-C9-O10-H20 173°	1.12

OCOc1cccc(O)c1:

conformer	shape	relative energy (kcal/mol)
1	H11-O1-C2-O3 -63°; O1-C2-O3-C4 -75°; C2-O3-C4-C5 -165°; C7-C8-O9-H17 -179°	0.00
2	H11-O1-C2-O3 -64°; O1-C2-O3-C4 -76°; C2-O3-C4-C5 12°; C7-C8-O9-H17 -1°	0.02
3	H11-O1-C2-O3 -63°; O1-C2-O3-C4 -75°; C2-O3-C4-C5 11°; C7-C8-O9-H17 179°	0.03
4	H11-O1-C2-O3 69°; O1-C2-O3-C4 -74°; C2-O3-C4-C5 174°; C7-C8-O9-H17 1°	1.17
5	H11-O1-C2-O3 68°; O1-C2-O3-C4 -75°; C2-O3-C4-C5 -4°; C7-C8-O9-H17 -1°	1.38